Conformers (calculated, gas phase, atoms numbered as in the SMILES, hydrogens last, ±0.1 kcal/mol):

C[Si](C)(C)[C@]12SC[C@@H]1CC[C@@]2(O)CO:

conformer: shape, ΔE (kcal/mol)
1: C1-Si2-C5-S6 -65°; C10-C11-O12-H31 160°; C10-C11-C13-O14 -174°; C11-C13-O14-H34 -79°; hydrogen bond O12-H···O14 2.15 Å, 0.00
2: C1-Si2-C5-S6 -65°; C10-C11-O12-H31 161°; C10-C11-C13-O14 -169°; C11-C13-O14-H34 -170°; hydrogen bond O12-H···O14 2.03 Å, 2.72
3: C1-Si2-C5-S6 53°; C10-C11-O12-H31 79°; C10-C11-C13-O14 -65°; C11-C13-O14-H34 -167°; hydrogen bond O12-H···O14 2.13 Å, 3.17
4: C1-Si2-C5-S6 -65°; C10-C11-O12-H31 87°; C10-C11-C13-O14 -71°; C11-C13-O14-H34 78°; hydrogen bond O12-H···O14 2.11 Å, 3.52

C[Si](C)(C)[C@]12SCNC[C@H]1CCC[C@@H]2CC(=O)c1cccnn1:

1: C1-Si2-C5-S6 -162°; C13-C14-C15-C16 74°; C14-C15-C16-O17 13°; C15-C16-C18-C19 -177°, 0.00
2: C1-Si2-C5-S6 -42°; C13-C14-C15-C16 67°; C14-C15-C16-O17 -111°; C15-C16-C18-C19 179°, 0.15
3: C1-Si2-C5-S6 -75°; C13-C14-C15-C16 45°; C14-C15-C16-O17 -111°; C15-C16-C18-C19 -171°; Si2 on C5 axial; C14 on C5 equatorial; C11 on C10 axial; Si2 on C5 equatorial; S6 on C5 axial; C9 on C10 equatorial; C15 on C14 axial, 0.67
4: C1-Si2-C5-S6 158°; C13-C14-C15-C16 72°; C14-C15-C16-O17 15°; C15-C16-C18-C19 -176°; Si2 on C5 axial; C14 on C5 equatorial; C11 on C10 axial; Si2 on C5 equatorial; S6 on C5 axial; C9 on C10 equatorial; C15 on C14 axial, 1.48

C[Si](C)(C)[C@]12SCNC[C@@H]1CCC[C@H]2CC(=O)c1cccnn1:

1: C1-Si2-C5-S6 -70°; C13-C14-C15-C16 179°; C14-C15-C16-O17 -122°; C15-C16-C18-C19 -178°, 0.00
2: C1-Si2-C5-S6 168°; C13-C14-C15-C16 -74°; C14-C15-C16-O17 -17°; C15-C16-C18-C19 171°, 0.33
3: C1-Si2-C5-S6 165°; C13-C14-C15-C16 -153°; C14-C15-C16-O17 51°; C15-C16-C18-C19 -175°, 1.48
4: C1-Si2-C5-S6 -75°; C13-C14-C15-C16 178°; C14-C15-C16-O17 -122°; C15-C16-C18-C19 -177°, 3.16
5: C1-Si2-C5-S6 44°; C13-C14-C15-C16 -65°; C14-C15-C16-O17 -49°; C15-C16-C18-C19 174°, 3.93

C[Si](C)(C)[C@]12SCNC[C@@H]1CCC[C@@H]2CC(=O)c1cccnn1:

1: C1-Si2-C5-S6 -28°; C13-C14-C15-C16 58°; C14-C15-C16-O17 70°; C15-C16-C18-C19 -178°; Si2 on C5 axial; C14 on C5 equatorial; C11 on C10 equatorial; Si2 on C5 axial; S6 on C5 equatorial; C9 on C10 equatorial; C15 on C14 equatorial, 0.00
2: C1-Si2-C5-S6 163°; C13-C14-C15-C16 78°; C14-C15-C16-O17 4°; C15-C16-C18-C19 -176°; Si2 on C5 axial; C14 on C5 equatorial; C11 on C10 equatorial; Si2 on C5 axial; S6 on C5 equatorial; C9 on C10 equatorial; C15 on C14 equatorial, 0.57
3: C1-Si2-C5-S6 -29°; C13-C14-C15-C16 162°; C14-C15-C16-O17 128°; C15-C16-C18-C19 163°; Si2 on C5 axial; C14 on C5 equatorial; C11 on C10 equatorial; Si2 on C5 axial; S6 on C5 equatorial; C9 on C10 equatorial; C15 on C14 equatorial, 0.95
4: C1-Si2-C5-S6 -41°; C13-C14-C15-C16 73°; C14-C15-C16-O17 9°; C15-C16-C18-C19 -175°, 1.83
5: C1-Si2-C5-S6 -64°; C13-C14-C15-C16 77°; C14-C15-C16-O17 3°; C15-C16-C18-C19 -178°, 2.81

C[Si](C)(C)[C@H]1[C@H](NO)[C@H](B(O)O)OCN[C@H]1C#N:

1: C1-Si2-C5-C6 -52°; C5-C6-N7-O8 -48°; C6-N7-O8-H31 -98°; C6-C9-B10-O11 52°; C9-B10-O11-H33 179°; hydrogen bond O12-H···O13 2.13 Å, 0.00
2: C1-Si2-C5-C6 -162°; C5-C6-N7-O8 -175°; C6-N7-O8-H31 -113°; C6-C9-B10-O11 -130°; C9-B10-O11-H33 9°; hydrogen bond O11-H···O13 2.23 Å, 2.23
3: C1-Si2-C5-C6 -173°; C5-C6-N7-O8 167°; C6-N7-O8-H31 -119°; C6-C9-B10-O11 51°; C9-B10-O11-H33 179°; hydrogen bond N7-H···O11 2.05 Å; hydrogen bond O12-H···O13 2.03 Å, 2.40
4: C1-Si2-C5-C6 -173°; C5-C6-N7-O8 -179°; C6-N7-O8-H31 -119°; C6-C9-B10-O11 -129°; C9-B10-O11-H33 6°; hydrogen bond O11-H···O13 2.16 Å, 2.87
5: C1-Si2-C5-C6 -163°; C5-C6-N7-O8 -175°; C6-N7-O8-H31 -117°; C6-C9-B10-O11 59°; C9-B10-O11-H33 -7°; hydrogen bond O12-H···O13 2.18 Å, 6.00

C[Si](C)(C)[C@H]1[C@H](NO)[C@H](B(O)O)OCN[C@@H]1C#N:

1: C1-Si2-C5-C6 -51°; C5-C6-N7-O8 174°; C6-N7-O8-H31 115°; C6-C9-B10-O11 -133°; C9-B10-O11-H33 2°; hydrogen bond O11-H···O13 2.13 Å, 0.00
2: C1-Si2-C5-C6 -165°; C5-C6-N7-O8 -175°; C6-N7-O8-H31 -115°; C6-C9-B10-O11 -129°; C9-B10-O11-H33 10°; hydrogen bond O11-H···O13 2.23 Å, 1.72
3: C1-Si2-C5-C6 66°; C5-C6-N7-O8 49°; C6-N7-O8-H31 121°; C6-C9-B10-O11 54°; C9-B10-O11-H33 179°; hydrogen bond O12-H···O13 2.14 Å, 1.84